# Conformers of CC(=O)/C=C\C(=O)COC(C)=O (computed, isolated molecules, atoms numbered as in the SMILES, hydrogens last, machine-learned potential, ±0.1 kcal/mol)

conformer	shape	ΔE (kcal/mol)
1	C1-C2-C4-C5 180°; C4-C5-C6-O7 -117°; C5-C6-C8-O9 126°; C6-C8-O9-C10 -59°; C8-O9-C10-C11 179°	0.00
2	C1-C2-C4-C5 170°; C4-C5-C6-O7 -98°; C5-C6-C8-O9 150°; C6-C8-O9-C10 -65°; C8-O9-C10-C11 176°	0.16
3	C1-C2-C4-C5 -73°; C4-C5-C6-O7 -13°; C5-C6-C8-O9 -172°; C6-C8-O9-C10 69°; C8-O9-C10-C11 -174°	0.35
4	C1-C2-C4-C5 -47°; C4-C5-C6-O7 -30°; C5-C6-C8-O9 -24°; C6-C8-O9-C10 -67°; C8-O9-C10-C11 -180°	1.07